## Computed vibrations (isolated molecules, harmonic)

### C#CN(C)[C@]12CCN[C@H]1C[C@@H](C(=O)OC)[C@@H](S(C)(=O)=O)C2, C14H22N2O4S

Frequencies (harmonic, cm-1): 29, 53, 55, 72, 79, 88, 110, 130, 138, 154, 167, 186, 192, 202, 209, 222, 246, 250, 255, 299, 305, 332, 354, 366, 386, 402, 437, 439, 473, 513, 520, 527, 551, 566, 616, 638, 662, 689, 732, 743, 771, 794, 808, 821, 840, 882, 894, 924, 948, 958, 965, 978, 982, 1011, 1029, 1039, 1063, 1075, 1100, 1117, 1128, 1153, 1162, 1174, 1184, 1186, 1190, 1213, 1230, 1237, 1244, 1260, 1264, 1288, 1303, 1319, 1325, 1348, 1350, 1358, 1364, 1378, 1382, 1387, 1403, 1429, 1460, 1460, 1473, 1476, 1481, 1491, 1497, 1497, 1507, 1512, 1517, 1520, 1526, 1791, 2179, 3014, 3036, 3047, 3049, 3055, 3055, 3059, 3069, 3078, 3081, 3097, 3097, 3109, 3118, 3124, 3152, 3159, 3164, 3177, 3182, 3470, 3528
Zero-point energy: 225.8 kcal/mol
Entropy at 298.15 K (vibrations below 60 cm^-1 counted as 60): 632.5 J/(mol K)
Rotational constants (GHz): 0.454, 0.246, 0.195

### O=C[C@H]1N[C@H](OCCNO)C[C@H]1/C=C\n1cnnn1, C10H16N6O3

Frequencies (harmonic, cm-1): 23, 29, 39, 44, 70, 86, 94, 125, 160, 174, 188, 225, 241, 255, 283, 286, 339, 391, 413, 441, 524, 549, 587, 610, 625, 670, 709, 722, 744, 756, 764, 789, 808, 823, 838, 864, 868, 895, 937, 954, 965, 973, 984, 1013, 1023, 1027, 1054, 1081, 1091, 1108, 1114, 1124, 1140, 1159, 1169, 1195, 1202, 1217, 1266, 1283, 1289, 1301, 1306, 1310, 1344, 1348, 1361, 1374, 1377, 1389, 1392, 1410, 1424, 1458, 1468, 1470, 1479, 1487, 1513, 1520, 1540, 1719, 1770, 2974, 3032, 3040, 3045, 3050, 3054, 3087, 3105, 3106, 3134, 3159, 3218, 3288, 3457, 3491, 3540
Zero-point energy: 178.6 kcal/mol
Entropy at 298.15 K (vibrations below 60 cm^-1 counted as 60): 567.1 J/(mol K)
Rotational constants (GHz): 0.491, 0.269, 0.215

### O=C[C@H]1N[C@H](OCCNO)C[C@@H]1/C=C/n1cnnn1, C10H16N6O3

Frequencies (harmonic, cm-1): 20, 29, 39, 47, 68, 83, 96, 109, 134, 142, 179, 197, 218, 248, 269, 307, 319, 347, 384, 392, 437, 457, 505, 521, 582, 616, 636, 670, 722, 730, 778, 814, 831, 842, 857, 861, 876, 906, 931, 952, 975, 978, 998, 1022, 1027, 1042, 1071, 1087, 1105, 1109, 1117, 1152, 1166, 1187, 1194, 1199, 1218, 1228, 1272, 1281, 1302, 1303, 1308, 1331, 1337, 1339, 1356, 1359, 1366, 1389, 1397, 1402, 1418, 1430, 1449, 1467, 1484, 1495, 1507, 1522, 1542, 1732, 1776, 2944, 2990, 3010, 3012, 3038, 3050, 3052, 3090, 3105, 3125, 3177, 3220, 3287, 3424, 3522, 3846
Zero-point energy: 178.0 kcal/mol
Entropy at 298.15 K (vibrations below 60 cm^-1 counted as 60): 583.0 J/(mol K)
Rotational constants (GHz): 0.824, 0.146, 0.129

### NNc1n[nH]c(C(=O)NCCO)n1, C5H10N6O2

Frequencies (harmonic, cm-1): 30, 61, 84, 92, 107, 171, 187, 219, 249, 268, 328, 380, 397, 429, 512, 565, 578, 586, 601, 619, 668, 764, 788, 800, 818, 863, 968, 982, 1028, 1036, 1097, 1103, 1135, 1176, 1211, 1247, 1262, 1303, 1320, 1353, 1376, 1382, 1403, 1469, 1479, 1484, 1511, 1525, 1564, 1600, 1624, 1707, 1730, 3002, 3056, 3088, 3122, 3463, 3557, 3608, 3617, 3666, 3691
Zero-point energy: 116.0 kcal/mol
Entropy at 298.15 K (vibrations below 60 cm^-1 counted as 60): 468.9 J/(mol K)
Rotational constants (GHz): 2.734, 0.329, 0.302